Conformers, calculated (gas phase, atoms numbered as in the SMILES, hydrogens last, ±0.1 kcal/mol)

C/N=C/C=C/C(C)=O:

{"conformer": "1", "shape": "N2-C3-C4-C5 179°; C4-C5-C6-C7 180°", "delta_e_kcal_per_mol": 0.00}
{"conformer": "2", "shape": "N2-C3-C4-C5 180°; C4-C5-C6-C7 -1°", "delta_e_kcal_per_mol": 0.81}
{"conformer": "3", "shape": "N2-C3-C4-C5 4°; C4-C5-C6-C7 179°", "delta_e_kcal_per_mol": 1.82}
{"conformer": "4", "shape": "N2-C3-C4-C5 -1°; C4-C5-C6-C7 0°", "delta_e_kcal_per_mol": 4.01}

C/N=C/C=C\C(C)=O:

{"conformer": "1", "shape": "N2-C3-C4-C5 180°; C4-C5-C6-C7 -179°", "delta_e_kcal_per_mol": 0.00}
{"conformer": "2", "shape": "N2-C3-C4-C5 179°; C4-C5-C6-C7 0°", "delta_e_kcal_per_mol": 2.31}
{"conformer": "3", "shape": "N2-C3-C4-C5 -34°; C4-C5-C6-C7 -34°", "delta_e_kcal_per_mol": 5.18}

C/N=C\C=C/C(C)=O:

{"conformer": "1", "shape": "N2-C3-C4-C5 -179°; C4-C5-C6-C7 -167°", "delta_e_kcal_per_mol": 0.00}
{"conformer": "2", "shape": "N2-C3-C4-C5 169°; C4-C5-C6-C7 -6°", "delta_e_kcal_per_mol": 1.21}
{"conformer": "3", "shape": "N2-C3-C4-C5 68°; C4-C5-C6-C7 26°", "delta_e_kcal_per_mol": 2.24}

C/N=C\C=C\C(C)=O:

{"conformer": "1", "shape": "N2-C3-C4-C5 180°; C4-C5-C6-C7 0°", "delta_e_kcal_per_mol": 0.00}
{"conformer": "2", "shape": "N2-C3-C4-C5 179°; C4-C5-C6-C7 180°", "delta_e_kcal_per_mol": 0.19}
{"conformer": "3", "shape": "N2-C3-C4-C5 43°; C4-C5-C6-C7 1°", "delta_e_kcal_per_mol": 2.96}
{"conformer": "4", "shape": "N2-C3-C4-C5 -43°; C4-C5-C6-C7 176°", "delta_e_kcal_per_mol": 3.24}

C#Cc1ccc(C(=O)O)cc1:

{"conformer": "1", "shape": "C5-C6-C7-O8 0°; C6-C7-O9-H15 180°", "delta_e_kcal_per_mol": 0.00}
{"conformer": "2", "shape": "C5-C6-C7-O8 159°; C6-C7-O9-H15 -8°", "delta_e_kcal_per_mol": 6.23}

NN[C@]1(NC(=O)C2CCCCC2)C[C@H](C=O)[C@H]1Br:

{"conformer": "1", "shape": "H19-N1-N2-C3 -153°; N1-N2-C3-N4 -57°; N2-C3-N4-C5 -60°; C3-N4-C5-O6 4°; N4-C5-C7-C8 117°; C5 on C7 equatorial; hydrogen bond N2-H···O6 2.24 Å", "delta_e_kcal_per_mol": 0.00}
{"conformer": "2", "shape": "H19-N1-N2-C3 88°; N1-N2-C3-N4 -58°; N2-C3-N4-C5 -63°; C3-N4-C5-O6 6°; N4-C5-C7-C8 107°; C5 on C7 equatorial; hydrogen bond N2-H···O6 2.28 Å", "delta_e_kcal_per_mol": 0.03}
{"conformer": "3", "shape": "H19-N1-N2-C3 31°; N1-N2-C3-N4 -53°; N2-C3-N4-C5 -70°; C3-N4-C5-O6 10°; N4-C5-C7-C8 -61°; C5 on C7 equatorial", "delta_e_kcal_per_mol": 1.53}
{"conformer": "4", "shape": "H19-N1-N2-C3 34°; N1-N2-C3-N4 -54°; N2-C3-N4-C5 -65°; C3-N4-C5-O6 1°; N4-C5-C7-C8 -147°; C5 on C7 axial", "delta_e_kcal_per_mol": 1.67}
{"conformer": "5", "shape": "H19-N1-N2-C3 -82°; N1-N2-C3-N4 -59°; N2-C3-N4-C5 -168°; C3-N4-C5-O6 10°; N4-C5-C7-C8 -123°; C5 on C7 equatorial", "delta_e_kcal_per_mol": 2.53}